**Isomers of C12H18ClN3O2S, calculated (gas phase, 298.15 K, from a machine-learned potential, ±3 kJ/mol)**

isomer: ΔH relative to the lowest isomer listed (kJ/mol)
O=S(=O)(NC1CCCC1)[C@@H]1Cc2nc[nH]c2C[C@H]1Cl: 0.0
OCC[C@@H]1[C@@H](CSc2n[nH]cc2Cl)CC[C@H]1/C=N\O: 245.6